## Conformers (computed, gas phase, atoms numbered as in the SMILES, hydrogens last, ±0.004 eV)

### NC(=O)[C@@H]1CCC[C@H]2CCC[C@H]21

| conformer | shape | relative energy (eV) |
| --- | --- | --- |
| 1 | H13-N1-C2-O3 178°; N1-C2-C4-C5 -113°; C2 on C4 equatorial; C9 on C8 axial; C11 on C12 equatorial | 0.000 |
| 2 | H13-N1-C2-O3 7°; N1-C2-C4-C5 46°; C2 on C4 equatorial; C9 on C8 axial; C11 on C12 equatorial | 0.040 |
| 3 | H13-N1-C2-O3 170°; N1-C2-C4-C5 -69°; C2 on C4 axial; C9 on C8 equatorial; C11 on C12 axial | 0.048 |
| 4 | H13-N1-C2-O3 170°; N1-C2-C4-C5 135°; C2 on C4 axial; C9 on C8 equatorial; C11 on C12 axial | 0.089 |
| 5 | H13-N1-C2-O3 -176°; N1-C2-C4-C5 -117° | 0.124 |

### COC(=O)c1cc([N+](=O)[O-])oc1C(=O)OC

| conformer | shape | relative energy (eV) |
| --- | --- | --- |
| 1 | C1-O2-C3-O4 0°; O2-C3-C5-C6 -22°; C6-C7-N8-O9 -1°; O11-C12-C13-O14 -34°; C12-C13-O15-C16 175° | 0.000 |
| 2 | C1-O2-C3-O4 0°; O2-C3-C5-C6 28°; C6-C7-N8-O9 1°; O11-C12-C13-O14 -151°; C12-C13-O15-C16 -178° | 0.010 |
| 3 | C1-O2-C3-O4 -3°; O2-C3-C5-C6 150°; C6-C7-N8-O9 -1°; O11-C12-C13-O14 -32°; C12-C13-O15-C16 178° | 0.014 |